Torsional energies (computed, isolated molecules, the rest relaxed at each angle, atoms numbered as in the SMILES, hydrogens last, ±0.4 kJ/mol):

**CS[C@@H]1CC(=O)NC1=O**

C1-S2-C3-C4 angle (degrees)  torsional energy (kJ/mol)
0                            22.5
60                           5.9
120                          15.2
180                          0.0
240                          16.6
300                          10.3

**CC(C)[C@@H]1CCC1=O**

C1-C2-C4-C5 angle (degrees)  torsional energy (kJ/mol)
0                            15.7
60                           2.9
120                          23.6
180                          3.4
240                          19.0
300                          0.0

**CCN(C)C(C)=O**

C2-N3-C5-C6 angle (degrees)  torsional energy (kJ/mol)
0                            0.6
60                           20.2
120                          35.5
180                          0.0
240                          35.5
300                          20.2

**Nc1ccc([C@@H]2C=COC2)cc1**

C4-C5-C6-C7 angle (degrees)  torsional energy (kJ/mol)
0                            4.8
60                           0.2
120                          11.9
180                          4.9
240                          0.2
300                          11.6

**C/C=C/O**

C2-C3-O4-H10 angle (degrees)  torsional energy (kJ/mol)
0                             0.0
60                            13.1
120                           11.7
180                           4.8
240                           11.7
300                           13.1

**CO/C=C/OC**

C1-O2-C3-C4 angle (degrees)  torsional energy (kJ/mol)
0                            0.0
60                           16.7
120                          7.6
180                          7.8
240                          7.6
300                          16.7